A relaxed molecule, calculated positions (bohr). Atoms in no particular order

Positions:
O1 -2.201 -0.960 4.561
H2 0.379 -5.536 2.333
C3 1.859 1.393 1.164
N4 1.636 -0.543 2.565
H5 -1.953 1.719 -0.114
C6 -0.682 -1.692 3.031
H7 -0.858 4.183 -4.030
C8 -1.023 -4.199 1.635
C9 0.582 3.104 -3.035
H10 -2.904 -4.916 2.046
C11 -0.169 2.735 -0.275
H12 2.359 4.136 -3.180
H13 -0.440 4.576 0.625
H14 3.761 2.156 0.975
N15 -0.449 -3.559 -3.230
H16 0.798 1.292 -3.982
C17 -0.694 -3.892 -1.087

Bonds of each atom but hydrogen, with their lengths:
O1: C6 2.277
C3: N4 2.400, C11 2.826, H14 2.058
N4: C3 2.400, C6 2.629
C6: O1 2.277, N4 2.629, C8 2.890
C8: H2 2.059, C6 2.890, H10 2.055, C17 2.759
C9: H7 2.056, C11 2.884, H12 2.060, H16 2.056
C11: C3 2.826, H5 2.059, C9 2.884, H13 2.067
N15: C17 2.183
C17: C8 2.759, N15 2.183

Double bonds: O1=C6, C3=N4
Triple bond: N15#C17

C3=N4 Z: C11 and C6 on the same side

SMILES: CC/C=N\C(=O)CC#N

Atoms in the order of the SMILES: C9, C11, C3, N4, C6, O1, C8, C17, N15